Computed isomers (isolated molecules, 298.15 K)

C11H10Cl2 (±2 kJ/mol)

isomer: relative enthalpy (kJ/mol)
C#C[C@H](Cl)CCc1ccc(Cl)cc1: 22
CC#CC[C@H](Cl)c1ccc(Cl)cc1: 0

C15H24ClN5O2 (±1.4 kJ/mol)

NN[C@]1(O)C[C@H]2[C@@H](CCC[C@H]2Cl)[C@@H](O)N1CCc1cccnn1: 8
NN[C@]1(O)C[C@H]2[C@@H](CCC[C@H]2Cl)[C@H](O)N1CCc1cccnn1: 4
NN[C@]1(O)C[C@H]2[C@H](CCC[C@@H]2Cl)[C@@H](O)N1CCc1cccnn1: 4
NN[C@]1(O)C[C@@H]2[C@H](CCC[C@H]2Cl)[C@H](O)N1CCc1cccnn1: 0

C14H25NS2 (±1.1 kJ/mol)

C1CCC(CN[C@H]2CCS[C@H]3CCCS[C@@H]23)C1: 17
C1CCC(CN[C@H]2CCS[C@@H]3CCCS[C@@H]32)C1: 14
C1CCC(CN[C@H]2CCS[C@H]3CCCS[C@H]23)C1: 0
C1CCC(CN[C@H]2CCS[C@@H]3CCCS[C@H]32)C1: 0

C10H19O4P (±1 kJ/mol)

C=C[C@H]1CCC[C@@H](OP(=O)(OC)OC)C1: 2
C=C[C@H]1CCC[C@H](OP(=O)(OC)OC)C1: 0

C6H9N3O3S (±2 kJ/mol)

CSc1nc([C@H](C)C[N+](=O)[O-])no1: 262
CCOc1cnnc(S(N)(=O)=O)c1: 73
O=S(=O)(c1nnc[nH]1)[C@H]1CCOC1: 68
N[C@H]1Cc2cc(S(N)(=O)=O)[nH]c2O1: 0

C4H8N2O4 (±1.9 kJ/mol)

COCC[C@H](N=O)[N+](=O)[O-]: 307
CC(=O)N[C@H](C)O[N+](=O)[O-]: 78
COC(=O)CN(C)[N+](=O)[O-]: 77
CC(=O)OCN(C)[N+](=O)[O-]: 56
COC(=O)CNC[N+](=O)[O-]: 25
CC(=O)OCNC[N+](=O)[O-]: 0

C12H25BN2O4S (±1.3 kJ/mol)

CN1CCC[C@H](SC[C@H]2COC[C@H](NO)C2)[C@@H]1B(O)O: 22
CN1CCC[C@H](SC[C@@H]2COC[C@H](NO)C2)[C@H]1B(O)O: 22
CN1CCC[C@H](SC[C@H]2COC[C@@H](NO)C2)[C@@H]1B(O)O: 0

C7H11NO3 (±2 kJ/mol)

N#COCCC1OCCCO1: 25
C#CC[C@](N)(O)CC(=O)OC: 0